Relaxed molecules, computed positions (Å). Atoms in the order of the SMILES, hydrogens last

CO[C@H]1CC[C@H](F)C1=O

atom x y z
C1 1.818 0.612 -1.689
O2 0.955 -0.336 -1.082
C3 -0.297 0.215 -0.706
C4 -1.183 -0.927 -0.244
C5 -0.687 -1.219 1.181
C6 -0.462 0.153 1.775
F7 -1.673 0.667 2.238
C8 -0.070 1.030 0.573
O9 0.362 2.152 0.644
H10 2.082 1.416 -1.001
H11 2.713 0.072 -1.983
H12 1.345 1.047 -2.573
H13 -0.711 0.825 -1.513
H14 -2.220 -0.589 -0.215
H15 -1.109 -1.780 -0.912
H16 -1.387 -1.799 1.778
H17 0.265 -1.749 1.140
H18 0.256 0.210 2.589

Double bond: C8=O9

C=CO[C@H](N)/C=C/[C@@H]1CO1

atom x y z
C1 -1.155 0.257 3.376
C2 -1.665 0.601 2.191
O3 -1.064 0.612 0.980
C4 0.325 0.253 0.949
N5 1.202 1.261 1.468
C6 0.692 -0.047 -0.470
C7 -0.158 -0.030 -1.493
C8 0.249 -0.342 -2.880
C9 0.605 -1.708 -3.284
O10 1.609 -0.711 -3.089
H11 -1.802 0.298 4.237
H12 -0.140 -0.077 3.526
H13 -2.692 0.926 2.102
H14 0.444 -0.648 1.555
H15 1.162 2.089 0.888
H16 0.949 1.520 2.411
H17 1.735 -0.279 -0.639
H18 -1.200 0.219 -1.335
H19 -0.151 0.311 -3.648
H20 0.464 -2.019 -4.311
H21 0.588 -2.485 -2.531

Double bonds: C1=C2, C6=C7

C=C(/C=C\c1ccco1)c1ccco1

atom x y z
C1 -2.165 0.846 1.733
C2 -1.301 0.994 0.716
C3 -1.755 0.939 -0.693
C4 -1.373 0.035 -1.610
C5 -0.501 -1.100 -1.413
C6 0.029 -1.751 -0.335
C7 0.785 -2.844 -0.853
C8 0.662 -2.782 -2.203
O9 -0.117 -1.734 -2.564
C10 0.111 1.262 0.942
C11 1.125 1.615 0.105
C12 2.293 1.751 0.918
C13 1.902 1.469 2.183
O14 0.577 1.168 2.222
H15 -3.209 0.654 1.540
H16 -1.834 0.909 2.759
H17 -2.474 1.689 -0.997
H18 -1.772 0.120 -2.614
H19 -0.114 -1.487 0.696
H20 1.342 -3.577 -0.297
H21 1.048 -3.380 -3.007
H22 1.042 1.748 -0.958
H23 3.285 2.019 0.602
H24 2.417 1.436 3.126

Double bonds: C1=C2, C3=C4
Aromatic bonds: C5:C6, C5:O9, C6:C7, C7:C8, C8:O9, C10:C11, C10:O14, C11:C12, C12:C13, C13:O14

C#C[C@@H]1C=C[C@@H](c2ccc(C#N)cc2)C=C1

atom x y z
C1 -4.000 -1.536 3.311
C2 -3.374 -1.103 2.377
C3 -2.595 -0.577 1.246
C4 -1.777 -1.669 0.611
C5 -0.458 -1.598 0.445
C6 0.384 -0.425 0.857
C7 1.137 0.139 -0.333
C8 0.432 0.678 -1.412
C9 1.101 1.205 -2.503
C10 2.498 1.197 -2.529
C11 3.197 1.743 -3.656
N12 3.762 2.184 -4.566
C13 3.214 0.662 -1.458
C14 2.530 0.138 -0.370
C15 -0.432 0.649 1.519
C16 -1.751 0.589 1.687
H17 -4.550 -1.918 4.135
H18 -3.321 -0.218 0.508
H19 -2.317 -2.550 0.293
H20 0.064 -2.424 -0.024
H21 1.138 -0.775 1.571
H22 -0.649 0.683 -1.386
H23 0.554 1.622 -3.337
H24 4.294 0.659 -1.485
H25 3.085 -0.277 0.461
H26 0.108 1.524 1.860
H27 -2.273 1.402 2.175

Double bonds: C4=C5, C15=C16
Triple bonds: C1#C2, C11#N12
Aromatic bonds: C7:C8, C7:C14, C8:C9, C9:C10, C10:C13, C13:C14

C#CCC/C(C=O)=N\O

atom x y z
C1 1.744 1.804 -2.515
C2 0.905 1.343 -1.783
C3 -0.087 0.768 -0.878
C4 0.574 -0.094 0.210
C5 -0.459 -0.684 1.111
C6 -0.830 -0.016 2.380
O7 -0.334 1.027 2.736
N8 -1.145 -1.747 0.892
O9 -0.812 -2.337 -0.316
H10 2.475 2.217 -3.164
H11 -0.655 1.572 -0.409
H12 -0.786 0.157 -1.449
H13 1.238 0.527 0.808
H14 1.150 -0.890 -0.256
H15 -1.598 -0.538 2.971
H16 -1.381 -3.111 -0.339

Double bonds: C5=N8, C6=O7
Triple bond: C1#C2

OCC[C@H]1C=C1Cl

atom x y z
O1 0.229 -1.156 1.777
C2 0.992 -1.242 0.585
C3 0.251 -0.706 -0.628
C4 0.053 0.790 -0.559
C5 -1.177 1.472 -1.160
C6 -1.119 1.402 0.126
Cl7 -1.821 1.726 1.628
H8 0.008 -0.236 1.935
H9 1.947 -0.717 0.699
H10 1.211 -2.300 0.455
H11 -0.718 -1.203 -0.704
H12 0.825 -0.952 -1.526
H13 0.985 1.356 -0.559
H14 -1.669 1.764 -2.067

Double bond: C5=C6